Calculated geometry of C/C=C(/O)CCC#N, C6H9NO (isolated molecules, Å, at the energy minimum)

Rotational constants (GHz): 2.393, 1.696, 1.212

17
C/C=C(/O)CCC#N C6H9NO
C 0.1383 1.8139 -0.8278
C -0.7228 -0.5062 -0.4401
H 1.2904 -0.0103 -0.9477
H 0.1138 0.2052 -2.2398
H -2.6192 -0.7637 -0.4430
H 1.0665 -2.6309 1.2391
H -1.3637 -1.8380 1.0079
H -0.8816 2.1428 -1.0201
C 0.4554 2.0718 0.5771
O -1.9737 -0.2853 -0.9688
H 0.8056 2.4125 -1.4461
N 0.7208 2.2448 1.6889
C -0.5028 -1.3204 0.5940
C 0.8086 -1.5719 1.2678
H 1.6221 -1.0140 0.8124
C 0.2811 0.3237 -1.1691
H 0.7613 -1.2740 2.3151